# Calculated geometry (gas phase, Å, at the energy minimum)

## O=C=C(O)C[N+](=O)[O-], C3H3NO4

11
O=C=C(O)C[N+](=O)[O-] C3H3NO4
O -2.4029 0.4981 1.8506
C -1.4168 0.1393 1.3544
C -0.2590 -0.2386 0.8292
O 0.2410 -1.4874 1.1409
C 0.4947 0.6574 -0.0651
N 0.4976 0.1535 -1.4971
O 0.1281 -0.9950 -1.6980
O 0.9048 0.9245 -2.3438
H 0.1668 -2.0162 0.3379
H 0.0957 1.6663 -0.1104
H 1.5500 0.6979 0.2016

Rotational constants (GHz): 3.992, 1.277, 1.114

## O=C=C(O)Cc1ccncc1, C8H7NO2

18
O=C=C(O)Cc1ccncc1 C8H7NO2
O -0.1501 -0.6879 4.1707
C -0.1723 -0.9284 3.0299
C -0.1568 -1.2163 1.7400
O -1.1802 -2.0016 1.2278
C 0.9532 -0.7805 0.8359
C 0.4392 0.0824 -0.2917
C 0.5585 -0.3080 -1.6193
C 0.0512 0.5177 -2.6182
N -0.5553 1.6813 -2.3823
C -0.6678 2.0497 -1.1017
C -0.1981 1.2946 -0.0365
H -1.7439 -1.4405 0.6866
H 1.6942 -0.2273 1.4160
H 1.4483 -1.6613 0.4227
H 1.0368 -1.2427 -1.8783
H 0.1334 0.2266 -3.6574
H -1.1601 2.9968 -0.9229
H -0.3302 1.6453 0.9787

Rotational constants (GHz): 2.695, 0.603, 0.554

## O=C=C(S)CF, C3H3FOS

9
O=C=C(S)CF C3H3FOS
O -1.5047 -2.2481 -0.1368
C -0.7572 -1.3662 -0.1375
C 0.1095 -0.3668 -0.1769
S 1.8052 -0.8333 -0.1048
C -0.3404 1.0472 -0.2282
F -0.2091 1.6514 1.0192
H 2.0035 -0.6181 1.2041
H 0.2806 1.6126 -0.9203
H -1.3874 1.1212 -0.5189

Rotational constants (GHz): 3.075, 2.416, 1.465

## O=C=C(S)CS, C3H4OS2

10
O=C=C(S)CS C3H4OS2
O -2.7628 0.4060 0.5442
C -1.7204 0.1328 0.1143
C -0.5434 -0.2007 -0.3829
S -0.3691 0.0383 -2.1162
C 0.5640 -0.7243 0.4772
S 1.9718 0.4219 0.6305
H 0.3580 1.1656 -2.0707
H 0.9894 -1.6188 0.0244
H 0.2012 -0.9868 1.4686
H 1.3115 1.3660 1.3106

Rotational constants (GHz): 2.944, 1.537, 1.101

## O=C=C(S)C[N+](=O)[O-], C3H3NO3S

11
O=C=C(S)C[N+](=O)[O-] C3H3NO3S
O -1.5444 -2.5740 -0.5759
C -1.1532 -1.4893 -0.5058
C -0.7323 -0.2348 -0.4613
S -1.9872 0.9673 -0.1928
C 0.7003 0.1128 -0.5649
N 1.2976 0.5242 0.7721
O 2.3997 1.0403 0.7148
O 0.6596 0.3124 1.7876
H -1.8335 1.0860 1.1357
H 1.3209 -0.7153 -0.9002
H 0.8724 0.9703 -1.2094

Rotational constants (GHz): 2.540, 1.166, 0.937

## O=C=C(S)Cc1ccc(F)cc1, C9H7FOS

19
O=C=C(S)Cc1ccc(F)cc1 C9H7FOS
O 2.7083 -1.6847 -2.9494
C 2.2788 -0.8469 -2.2692
C 1.7953 0.1184 -1.5118
S 2.9475 0.8291 -0.3876
C 0.3556 0.5681 -1.5837
C -0.3881 0.2656 -0.3068
C -0.7604 -1.0442 -0.0018
C -1.4197 -1.3451 1.1823
C -1.6971 -0.3124 2.0619
F -2.3374 -0.5943 3.2085
C -1.3388 0.9952 1.8004
C -0.6797 1.2748 0.6062
H 2.5487 0.1898 0.7239
H -0.1324 0.0758 -2.4268
H 0.3323 1.6419 -1.7753
H -0.5307 -1.8409 -0.6980
H -1.7196 -2.3529 1.4271
H -1.5730 1.7696 2.5153
H -0.3896 2.2932 0.3851

Rotational constants (GHz): 1.685, 0.409, 0.372